Calculated bond dissociation enthalpies (gas phase, 298.15 K, some bonds left out, ±0.5 kcal/mol)

**c1ccc(N2CCN(C3CC3)CC2)cc1**

bond: radicals formed | bond dissociation enthalpy (kcal/mol)
C-H: [c]1ccc(N2CCN(C3CC3)CC2)cc1 + [H] | 113.4
C-H: [c]1cccc(N2CCN(C3CC3)CC2)c1 + [H] | 112.1
C-H: [c]1ccccc1N1CCN(C2CC2)CC1 + [H] | 111.2
C-H: [CH]1CC1N1CCN(c2ccccc2)CC1 + [H] | 109.5
C-H: c1ccc(N2CCN([C]3CC3)CC2)cc1 + [H] | 99.8
C-N: [c]1ccccc1 + C1CN(C2CC2)CC[N]1 | 96.0
C-H: [CH]1CN(c2ccccc2)CCN1C1CC1 + [H] | 93.6
C-H: [CH]1CN(C2CC2)CCN1c1ccccc1 + [H] | 92.8
C-N: c1ccc(N2CC[N]CC2)cc1 + [CH]1CC1 | 92.5

**c1ccc(N2CCN(c3ccccc3)CC2)cc1**

C-H: [c]1ccc(N2CCN(c3ccccc3)CC2)cc1 + [H] | 113.8
C-H: [c]1ccccc1N1CCN(c2ccccc2)CC1 + [H] | 111.6
C-H: [c]1cccc(N2CCN(c3ccccc3)CC2)c1 + [H] | 108.1
C-N: [c]1ccccc1 + c1ccc(N2CC[N]CC2)cc1 | 92.0
C-H: [CH]1CN(c2ccccc2)CCN1c1ccccc1 + [H] | 89.3

**BrC1CN(Br)CCO1**

C-H: BrC1CN(Br)C[CH]O1 + [H] | 97.2
C-H: Br[C]1CN(Br)CCO1 + [H] | 95.8
C-Br: [Br] + BrN1C[CH]OCC1 | 67.4
Br-N: BrC1C[N]CCO1 + [Br] | 45.8

**BrC1CN(C2CC2)CCO1**

C-H: BrC1CN(C2[CH]C2)CCO1 + [H] | 107.8
C-H: BrC1CN([C]2CC2)CCO1 + [H] | 97.5
C-H: BrC1CN(C2CC2)C[CH]O1 + [H] | 96.6
C-H: Br[C]1CN(C2CC2)CCO1 + [H] | 95.7
C-H: BrC1CN(C2CC2)[CH]CO1 + [H] | 90.9
C-N: BrC1C[N]CCO1 + [CH]1CC1 | 90.4
C-Br: [Br] + [CH]1CN(C2CC2)CCO1 | 68.3

**BrC1CN(Cc2ccccc2)CCO1**

C-H: BrC1CN(Cc2cc[c]cc2)CCO1 + [H] | 112.8
C-H: BrC1CN(Cc2[c]cccc2)CCO1 + [H] | 112.6
C-H: BrC1CN(Cc2c[c]ccc2)CCO1 + [H] | 112.6
C-H: BrC1CN(Cc2ccccc2)C[CH]O1 + [H] | 98.9
C-H: Br[C]1CN(Cc2ccccc2)CCO1 + [H] | 98.3
C-C: [CH2]N1CCOC(Br)C1 + [c]1ccccc1 | 96.5
C-H: BrC1CN(Cc2ccccc2)[CH]CO1 + [H] | 93.0
C-H: BrC1CN([CH]c2ccccc2)CCO1 + [H] | 84.8
C-Br: [Br] + [CH]1CN(Cc2ccccc2)CCO1 | 70.9
C-N: BrC1C[N]CCO1 + [CH2]c1ccccc1 | 70.9

**BrN1CCOC(C2CC2)C1**

C-H: BrN1CCOC(C2[CH]C2)C1 + [H] | 109.2
C-H: BrN1CCOC([C]2CC2)C1 + [H] | 106.4
C-C: BrN1C[CH]OCC1 + [CH]1CC1 | 96.9
C-H: BrN1C[CH]OC(C2CC2)C1 + [H] | 96.1
C-H: BrN1CCO[C](C2CC2)C1 + [H] | 93.1
Br-N: [Br] + C1COC(C2CC2)C[N]1 | 46.5

**BrN1CCOC(c2ccccc2)C1**

C-H: BrN1CCOC(c2[c]cccc2)C1 + [H] | 113.7
C-H: BrN1CCOC(c2cc[c]cc2)C1 + [H] | 112.9
C-H: BrN1CCOC(c2c[c]ccc2)C1 + [H] | 112.6
C-C: BrN1C[CH]OCC1 + [c]1ccccc1 | 101.6
C-H: BrN1C[CH]OC(c2ccccc2)C1 + [H] | 97.4
C-H: BrN1CCO[C](c2ccccc2)C1 + [H] | 86.7
Br-N: [Br] + c1ccc(C2C[N]CCO2)cc1 | 48.0

**C#CC1CN(Br)CCO1**

C-H: [C]#CC1CN(Br)CCO1 + [H] | 133.7
C-C: [C]#C + BrN1C[CH]OCC1 | 120.2
C-H: C#CC1CN(Br)C[CH]O1 + [H] | 97.6
C-H: C#C[C]1CN(Br)CCO1 + [H] | 86.6
Br-N: C#CC1C[N]CCO1 + [Br] | 47.9